# Acidities of NCCC(=O)Oc1ccccc1, calculated (isolated molecules, 298.15 K, ±0.5 kcal/mol)

| ion formed | atom | deprotonation enthalpy (kcal/mol) |
| --- | --- | --- |
| NC[CH-]C(=O)Oc1ccccc1 | C | 358.3 |
| [NH-]CCC(=O)Oc1ccccc1 | N | 385.1 |